# Computed conformers (gas phase, atoms numbered as in the SMILES, hydrogens last, machine-learned potential, ±0.4 kJ/mol)

## C=C[C@H](OC/C=C/c1ccc(F)cc1)C(C)=O

conformer	shape	energy above the lowest (kJ/mol)
1	C1-C2-C3-O4 2°; C2-C3-O4-C5 164°; C3-O4-C5-C6 173°; O4-C5-C6-C7 -3°; C6-C7-C8-C9 -167°	0.0
2	C1-C2-C3-O4 10°; C2-C3-O4-C5 81°; C3-O4-C5-C6 -174°; O4-C5-C6-C7 123°; C6-C7-C8-C9 -9°	0.8
3	C1-C2-C3-O4 8°; C2-C3-O4-C5 85°; C3-O4-C5-C6 81°; O4-C5-C6-C7 5°; C6-C7-C8-C9 162°	1.1
4	C1-C2-C3-O4 11°; C2-C3-O4-C5 83°; C3-O4-C5-C6 -173°; O4-C5-C6-C7 -120°; C6-C7-C8-C9 15°	1.6
5	C1-C2-C3-O4 -133°; C2-C3-O4-C5 159°; C3-O4-C5-C6 62°; O4-C5-C6-C7 -116°; C6-C7-C8-C9 159°	2.1

## COC(=O)O[C@H]1Cc2ncnnc2[C@H]1N

conformer	shape	energy above the lowest (kJ/mol)
1	C1-O2-C3-O4 0°; O2-C3-O5-C6 179°; C3-O5-C6-C7 82°; C13-C14-N15-H24 59°	0.0
2	C1-O2-C3-O4 0°; O2-C3-O5-C6 -179°; C3-O5-C6-C7 74°; C13-C14-N15-H24 173°	3.6
3	C1-O2-C3-O4 0°; O2-C3-O5-C6 -179°; C3-O5-C6-C7 165°; C13-C14-N15-H24 173°	5.6
4	C1-O2-C3-O4 0°; O2-C3-O5-C6 179°; C3-O5-C6-C7 155°; C13-C14-N15-H24 169°	8.7

## C(=N/c1ccccc1)/[C@H]1SCC[C@]23CCCS[C@@H]2CC[C@H]13

conformer	shape	energy above the lowest (kJ/mol)
1	C1-N2-C3-C4 -82°; N2-C1-C9-S10 148°; C1 on C9 axial; C14 on C13 axial; C18 on C13 equatorial; C20 on C21 axial; C12 on C13 axial; C21 on C13 equatorial; C19 on C18 equatorial	0.0
2	C1-N2-C3-C4 -86°; N2-C1-C9-S10 145°; C1 on C9 axial; C14 on C13 axial; C18 on C13 equatorial; C20 on C21 axial; C12 on C13 axial; C21 on C13 equatorial; C19 on C18 equatorial	0.2
3	C1-N2-C3-C4 -67°; N2-C1-C9-S10 116°	9.1

## C[S@](=O)C[C@@H](O)[C@@H](O)Cc1ccccc1

conformer	shape	energy above the lowest (kJ/mol)
1	C1-S2-C4-C5 75°; S2-C4-C5-O6 68°; C4-C5-O6-H22 -56°; C4-C5-C7-O8 -64°; C5-C7-O8-H24 -49°; hydrogen bond O6-H···O3 1.87 Å; hydrogen bond O8-H···O6 2.20 Å	0.0
2	C1-S2-C4-C5 165°; S2-C4-C5-O6 -69°; C4-C5-O6-H22 44°; C4-C5-C7-O8 52°; C5-C7-O8-H24 173°; hydrogen bond O6-H···O3 1.91 Å	3.9
3	C1-S2-C4-C5 59°; S2-C4-C5-O6 -69°; C4-C5-O6-H22 106°; C4-C5-C7-O8 -78°; C5-C7-O8-H24 76°; hydrogen bond O6-H···O8 2.09 Å; hydrogen bond O8-H···O3 1.77 Å	5.9
4	C1-S2-C4-C5 73°; S2-C4-C5-O6 64°; C4-C5-O6-H22 -51°; C4-C5-C7-O8 -62°; C5-C7-O8-H24 -52°; hydrogen bond O6-H···O3 1.84 Å	7.4
5	C1-S2-C4-C5 73°; S2-C4-C5-O6 69°; C4-C5-O6-H22 -54°; C4-C5-C7-O8 58°; C5-C7-O8-H24 176°; hydrogen bond O6-H···O3 1.88 Å	7.9

## CP(C)/C=C\S

conformer	shape	energy above the lowest (kJ/mol)
1	C1-P2-C4-C5 129°; C4-C5-S6-H15 0°	0.0
2	C1-P2-C4-C5 124°; C4-C5-S6-H15 180°	5.1
3	C1-P2-C4-C5 -52°; C4-C5-S6-H15 -180°	18.5
4	C1-P2-C4-C5 -53°; C4-C5-S6-H15 0°	24.7

## COCCCCCOC(C)=O

conformer	shape	energy above the lowest (kJ/mol)
1	C1-O2-C3-C4 179°; O2-C3-C4-C5 -76°; C3-C4-C5-C6 61°; C4-C5-C6-C7 56°; C5-C6-C7-O8 54°	0.0
2	C1-O2-C3-C4 -180°; O2-C3-C4-C5 63°; C3-C4-C5-C6 -176°; C4-C5-C6-C7 -65°; C5-C6-C7-O8 -176°	0.2
3	C1-O2-C3-C4 180°; O2-C3-C4-C5 57°; C3-C4-C5-C6 56°; C4-C5-C6-C7 59°; C5-C6-C7-O8 177°	1.3
4	C1-O2-C3-C4 -179°; O2-C3-C4-C5 -175°; C3-C4-C5-C6 -64°; C4-C5-C6-C7 -173°; C5-C6-C7-O8 -59°	1.7
5	C1-O2-C3-C4 -180°; O2-C3-C4-C5 -76°; C3-C4-C5-C6 61°; C4-C5-C6-C7 59°; C5-C6-C7-O8 175°	2.4